## Conformers, calculated (gas phase, atoms numbered as in the SMILES, hydrogens last, ±0.1 kcal/mol)

### CC(C)(C)[C@@H](Cl)Cc1ccc(F)cc1

conformer,shape,energy above the lowest (kcal/mol)
1,C1-C2-C5-Cl6 56°; C2-C5-C7-C8 167°; C5-C7-C8-C9 100°,0.00
2,C1-C2-C5-Cl6 -65°; C2-C5-C7-C8 75°; C5-C7-C8-C9 58°,1.83
3,C1-C2-C5-Cl6 -58°; C2-C5-C7-C8 -56°; C5-C7-C8-C9 -70°,1.84

### CC(C)(C)C[C@@H](Cl)C(F)(F)F

conformer,shape,energy above the lowest (kcal/mol)
1,C1-C2-C5-C6 -178°; C2-C5-C6-Cl7 90°; C5-C6-C8-F9 62°,0.00
2,C1-C2-C5-C6 84°; C2-C5-C6-Cl7 170°; C5-C6-C8-F9 -45°,2.87
3,C1-C2-C5-C6 -78°; C2-C5-C6-Cl7 -71°; C5-C6-C8-F9 -74°,4.07
4,C1-C2-C5-C6 -168°; C2-C5-C6-Cl7 -46°; C5-C6-C8-F9 163°,5.45

### CC(C)(C)CC(Cl)Cl

conformer,shape,energy above the lowest (kcal/mol)
1,C1-C2-C5-C6 -176°; C2-C5-C6-Cl7 -78°,0.00
2,C1-C2-C5-C6 54°; C2-C5-C6-Cl7 58°,2.70

### CC(C)(C)C[C@@H](Cl)Oc1ccccc1

conformer,shape,energy above the lowest (kcal/mol)
1,C1-C2-C5-C6 65°; C2-C5-C6-Cl7 167°; C5-C6-O8-C9 159°; C6-O8-C9-C10 14°,0.00
2,C1-C2-C5-C6 67°; C2-C5-C6-Cl7 168°; C5-C6-O8-C9 165°; C6-O8-C9-C10 117°,1.33
3,C1-C2-C5-C6 179°; C2-C5-C6-Cl7 84°; C5-C6-O8-C9 164°; C6-O8-C9-C10 -176°,1.58
4,C1-C2-C5-C6 49°; C2-C5-C6-Cl7 -80°; C5-C6-O8-C9 160°; C6-O8-C9-C10 6°,2.84
5,C1-C2-C5-C6 -53°; C2-C5-C6-Cl7 167°; C5-C6-O8-C9 -53°; C6-O8-C9-C10 160°,3.04

### CC(C)(C)C[C@@H](Cl)c1ccc(C#N)cc1

conformer,shape,energy above the lowest (kcal/mol)
1,C1-C2-C5-C6 -169°; C2-C5-C6-Cl7 171°; C5-C6-C8-C9 -57°,0.00
2,C1-C2-C5-C6 -177°; C2-C5-C6-Cl7 86°; C5-C6-C8-C9 -61°,0.99
3,C1-C2-C5-C6 52°; C2-C5-C6-Cl7 -77°; C5-C6-C8-C9 -108°,3.16

### CC(C)(C)C[C@@H](Cl)c1ccc([N+](=O)[O-])cc1

conformer,shape,energy above the lowest (kcal/mol)
1,C1-C2-C5-C6 -50°; C2-C5-C6-Cl7 172°; C5-C6-C8-C9 122°; C10-C11-N12-O13 179°,0.00
2,C1-C2-C5-C6 -60°; C2-C5-C6-Cl7 83°; C5-C6-C8-C9 108°; C10-C11-N12-O13 -179°,0.96
3,C1-C2-C5-C6 171°; C2-C5-C6-Cl7 -76°; C5-C6-C8-C9 71°; C10-C11-N12-O13 1°,3.16